Bond lengths and angles of ClCc1nnco1, calculated (gas phase, atoms numbered as in the SMILES, hydrogens last)

bond: length (Å)
- Cl1-C2: 1.783
- C2-C3: 1.476
- C3:N4: 1.288
- N4:N5: 1.402
- N5:C6: 1.285
- C6:O7: 1.353
- O7:C3: 1.355
- C2-H8: 1.085
- C2-H9: 1.083
- C6-H10: 1.074

angle: value (degrees)
- Cl1-C2-C3: 111.1
- C2-C3-N4: 127.3
- C2-C3-O7: 119.5
- N4-C3-O7: 113.2
- C3-N4-N5: 105.9
- N4-N5-C6: 105.5
- N5-C6-O7: 113.7
- C6-O7-C3: 101.6